## Reaction energies (computed, isolated molecules, 298.15 K, ±0.8 kcal/mol)

reaction	type	ΔH (kcal/mol)
O=C(O)C1C=CC(c2ccco2)C=C1 -> C1=CC(c2ccco2)C=CC1 + O=C=O (carbon dioxide)	loss of carbon dioxide	-7.0
O=C(O)C1C=CC(c2ccco2)C=C1 + ClCl (chlorine) -> O=C(O)C1C=CC(c2ccc(Cl)o2)C=C1 + Cl (hydrogen chloride)	chlorination of the aromatic ring	-26.6
O=C(O)C1C=CC(c2ccco2)C=C1 + BrBr (bromine) -> O=C(O)C1C=CC(c2ccco2)C(Br)C1Br	addition of bromine to the C=C bond	-27.5
O=C(O)C1C=CC(c2ccco2)C=C1 + CO (methanol) -> COC(=O)C1C=CC(c2ccco2)C=C1 + O (water)	esterification with methanol	-5.0